**Bonds broken and formed, calculated (isolated molecules, 298.15 K, bond dissociation enthalpies in kcal/mol, from a machine-learned potential, ±0.6 kcal/mol)**

COC(=O)N1CCC(NC(C)=O)C1 + methane, C -> acetone, CC(C)=O + COC(=O)N1CCC(N)C1
Broken: C-N in COC(=O)N1CCC(NC(C)=O)C1 97.2, C-H in methane, C 104.7
Formed: C-C in acetone, CC(C)=O 84.2, N-H in COC(=O)N1CCC(N)C1 101.3
ΔH = 201.9 - 185.5 = 16.4 kcal/mol